## Calculated geometry and vibrations (gas phase, Å, at the energy minimum)

### CN(C)CC(O)(O)F, C4H10FNO2

18
CN(C)CC(O)(O)F C4H10FNO2
H 0.210 1.351 -1.001
H 0.405 -1.806 0.911
C -0.341 -1.722 0.127
C 1.199 0.956 0.814
H -1.242 -2.246 0.439
H -2.563 -0.771 -0.843
O 2.070 1.958 0.500
F 1.934 -0.096 1.366
H 1.240 -0.092 -1.063
C -1.680 -0.215 -1.151
H -0.497 0.822 1.578
H -1.959 0.827 -1.292
H 2.365 2.353 1.326
O 0.292 1.365 1.748
H -1.335 -0.621 -2.111
N -0.664 -0.319 -0.114
C 0.518 0.462 -0.454
H 0.048 -2.206 -0.780

Harmonic vibrations (cm^-1): 53, 112, 184, 245, 248, 264, 320, 350, 390, 427, 464, 539, 558, 624, 661, 833, 886, 937, 1062, 1068, 1075, 1118, 1127, 1192, 1222, 1232, 1313, 1319, 1362, 1390, 1448, 1472, 1493, 1498, 1508, 1515, 1523, 1526, 2969, 2972, 3021, 3087, 3098, 3122, 3134, 3160, 3625, 3822
Zero-point energy: 398.2 kJ/mol
Entropy at 298.15 K (vibrations below 60 cm^-1 counted as 60): 384.5 J/(mol K)
Rotational constants (GHz): 3.523, 1.376, 1.232

### CN(C)c1ccccc1C(N)=O, C9H12N2O

24
CN(C)c1ccccc1C(N)=O C9H12N2O
C 1.319 -0.714 1.710
H 0.596 1.031 -2.552
C -0.463 -2.194 0.932
H 0.911 2.618 -1.837
H -1.942 -3.575 0.218
H 0.571 2.997 0.486
H -0.149 -2.804 1.766
H -1.088 2.365 0.420
H -1.524 0.054 -1.997
C 0.188 -0.976 0.749
H -0.754 2.058 -2.018
O 1.354 -1.260 2.800
N 2.316 0.084 1.262
C -1.208 -0.574 -1.178
H 3.059 0.294 1.904
C -1.461 -2.619 0.066
H 2.162 0.636 0.432
C -1.823 -1.808 -0.999
H -2.594 -2.121 -1.688
C -0.205 -0.136 -0.311
C -0.034 2.094 0.554
H 0.093 1.665 1.544
N 0.405 1.145 -0.472
C 0.271 1.739 -1.792

Harmonic vibrations (cm^-1): 48, 109, 119, 163, 188, 237, 286, 317, 331, 350, 388, 397, 418, 458, 542, 567, 573, 618, 670, 711, 744, 781, 798, 808, 891, 967, 979, 1006, 1068, 1074, 1103, 1120, 1133, 1165, 1177, 1185, 1192, 1223, 1300, 1321, 1340, 1383, 1446, 1471, 1488, 1491, 1504, 1508, 1525, 1531, 1609, 1621, 1648, 1744, 2979, 2988, 3086, 3088, 3137, 3146, 3186, 3202, 3213, 3218, 3520, 3703
Zero-point energy: 528.2 kJ/mol
Entropy at 298.15 K (vibrations below 60 cm^-1 counted as 60): 430.2 J/(mol K)
Rotational constants (GHz): 1.081, 1.056, 0.589

### O=[N+]([O-])C(F)(F)c1ncc(C#Cc2nc(Cl)cnc2S)[nH]1, C10H4ClF2N5O2S

25
O=[N+]([O-])C(F)(F)c1ncc(C#Cc2nc(Cl)cnc2S)[nH]1 C10H4ClF2N5O2S
C 2.440 1.091 -0.699
S 3.716 0.079 1.502
F -4.976 -0.042 0.811
N -2.116 -0.486 0.328
C -4.424 -1.262 0.863
C -0.860 -0.634 0.867
N -2.346 -1.787 2.113
C 1.258 0.491 -0.185
C -2.958 -1.197 1.113
O -5.344 -2.890 -0.591
C 0.286 -0.033 0.311
N 2.362 1.768 -1.853
H -2.357 -0.006 -0.523
N -4.708 -1.866 -0.531
H 5.587 2.671 -1.993
N 4.774 1.537 -0.466
H 5.022 0.313 1.673
F -5.048 -1.992 1.753
C 3.659 0.976 -0.002
O -4.234 -1.226 -1.457
H -0.277 -1.782 2.658
C -1.033 -1.442 1.973
C 3.476 2.314 -2.290
Cl 3.414 3.197 -3.768
C 4.689 2.209 -1.609

Harmonic vibrations (cm^-1): 8, 19, 22, 45, 54, 73, 79, 103, 157, 169, 186, 258, 268, 284, 296, 302, 324, 339, 356, 384, 397, 403, 456, 483, 492, 536, 562, 598, 608, 624, 631, 652, 668, 683, 737, 772, 784, 832, 868, 911, 927, 946, 958, 1023, 1054, 1096, 1145, 1176, 1195, 1207, 1229, 1251, 1301, 1329, 1380, 1393, 1404, 1420, 1488, 1530, 1557, 1562, 1605, 1652, 2284, 2710, 3207, 3273, 3636
Zero-point energy: 373.0 kJ/mol
Entropy at 298.15 K (vibrations below 60 cm^-1 counted as 60): 595.8 J/(mol K)
Rotational constants (GHz): 0.503, 0.091, 0.080

### COC(=O)n1nnc(C(=O)O[C@H]2O[C@H](C)OC[C@@H]2C)n1, C10H14N4O6

34
COC(=O)n1nnc(C(=O)O[C@H]2O[C@H](C)OC[C@@H]2C)n1 C10H14N4O6
H 4.703 -2.518 4.256
H 0.018 3.304 -2.195
H -2.174 -0.369 -2.003
C -0.068 -1.375 -1.179
C -1.856 1.828 -3.475
O -0.275 -1.793 -2.286
H -1.097 1.721 0.729
H -2.693 2.368 -3.037
C -3.001 2.737 0.929
O -2.490 1.017 -0.598
H -3.791 3.089 0.269
N 2.045 -2.467 1.384
O 3.471 -3.405 2.838
H 3.381 -3.508 4.910
C 0.886 -2.017 -0.237
H 4.763 -4.298 4.098
C -0.358 2.506 -1.560
H 0.449 2.166 -0.903
O -1.402 3.068 -0.775
C -0.897 1.351 -2.393
H -3.410 2.004 1.619
C 4.123 -3.426 4.122
C 2.642 -2.394 2.686
H -2.599 3.577 1.489
H -1.342 2.495 -4.166
C -1.611 0.384 -1.458
O 2.378 -1.525 3.455
O -0.632 -0.304 -0.627
H -2.245 0.985 -4.045
H -0.063 0.817 -2.851
N 2.315 -3.420 0.475
N 1.587 -3.142 -0.555
N 1.157 -1.572 0.975
C -1.912 2.113 0.109

Harmonic vibrations (cm^-1): 17, 29, 38, 53, 69, 92, 102, 110, 143, 171, 179, 199, 205, 217, 242, 258, 280, 303, 319, 327, 350, 371, 457, 497, 518, 520, 560, 580, 644, 671, 699, 773, 781, 814, 824, 839, 859, 871, 894, 947, 975, 987, 995, 1017, 1019, 1072, 1079, 1098, 1135, 1154, 1161, 1181, 1189, 1201, 1212, 1223, 1248, 1272, 1293, 1296, 1338, 1355, 1384, 1386, 1394, 1401, 1410, 1412, 1428, 1435, 1457, 1483, 1492, 1497, 1500, 1502, 1506, 1512, 1514, 1542, 1800, 1863, 3012, 3014, 3045, 3064, 3069, 3076, 3115, 3120, 3125, 3136, 3153, 3155, 3165, 3200
Zero-point energy: 692.0 kJ/mol
Entropy at 298.15 K (vibrations below 60 cm^-1 counted as 60): 595.3 J/(mol K)
Rotational constants (GHz): 0.683, 0.157, 0.136

### COC(=O)n1nnc(C(=O)O[C@H]2O[C@@H](C)OC[C@H]2C)n1, C10H14N4O6

34
COC(=O)n1nnc(C(=O)O[C@H]2O[C@@H](C)OC[C@H]2C)n1 C10H14N4O6
C 0.185 1.868 -0.252
O 1.728 5.368 0.485
O -0.307 -0.368 -0.612
O -0.693 -4.310 0.147
C -0.945 -2.512 -1.463
N -1.081 2.256 -0.581
O 1.799 0.158 0.038
N -1.108 3.543 -0.465
H -2.612 -1.141 -1.315
C -2.402 -2.196 -1.160
C 0.677 0.466 -0.244
H 0.748 -3.288 2.937
C 2.160 6.717 0.742
H 1.604 7.129 1.578
H 3.213 6.634 0.978
C 0.196 -3.525 0.894
H 1.054 -1.877 -0.900
H 2.004 7.329 -0.141
H 0.387 -4.218 -1.607
H -3.050 -2.778 -1.815
N 0.963 2.884 0.069
H 1.216 -3.685 0.513
C 0.069 -3.894 2.343
H -1.334 -4.629 -1.742
H -2.640 -2.448 -0.130
H 0.309 -4.945 2.476
O -0.344 6.149 0.031
C 0.016 -1.745 -0.575
H -0.953 -3.714 2.668
O -0.111 -2.150 0.763
C -0.618 -3.987 -1.233
C 0.459 5.278 0.151
H -0.712 -2.267 -2.503
N 0.125 3.901 -0.075

Harmonic vibrations (cm^-1): 16, 28, 46, 50, 64, 98, 106, 125, 140, 159, 172, 191, 206, 222, 240, 254, 271, 294, 297, 334, 375, 406, 438, 491, 502, 511, 562, 597, 651, 672, 703, 765, 774, 805, 814, 842, 867, 884, 916, 962, 983, 999, 1002, 1019, 1043, 1066, 1102, 1111, 1135, 1152, 1166, 1188, 1189, 1204, 1217, 1224, 1244, 1263, 1286, 1295, 1319, 1358, 1369, 1385, 1394, 1400, 1403, 1416, 1423, 1432, 1458, 1484, 1492, 1497, 1500, 1501, 1506, 1510, 1518, 1550, 1821, 1863, 2954, 2991, 3026, 3051, 3054, 3064, 3077, 3118, 3129, 3147, 3154, 3156, 3165, 3201
Zero-point energy: 691.6 kJ/mol
Entropy at 298.15 K (vibrations below 60 cm^-1 counted as 60): 595.0 J/(mol K)
Rotational constants (GHz): 1.016, 0.127, 0.120

### COC(=O)n1nnc(C(=O)O[C@H]2O[C@@H](C)OC[C@@H]2C)n1, C10H14N4O6

34
COC(=O)n1nnc(C(=O)O[C@H]2O[C@@H](C)OC[C@@H]2C)n1 C10H14N4O6
H -0.701 1.484 2.033
H 1.101 4.047 -0.148
H 1.515 3.578 2.117
N -0.301 -3.366 -1.406
N -0.244 -2.257 -0.682
C -1.063 -4.505 -0.982
H -1.878 4.386 -0.744
C 0.650 1.625 0.418
C -0.837 4.649 -0.914
O -0.165 2.456 -0.363
C 0.033 3.814 -0.022
H 1.142 -0.104 2.565
O 1.770 0.489 -1.731
C 0.463 3.273 2.195
C 1.266 0.958 2.763
H 1.055 1.133 3.818
H -1.319 -7.064 -0.634
C 0.547 -1.509 -1.425
H -2.755 -6.415 -1.454
H 0.117 3.491 3.203
C 0.339 1.785 1.888
H -0.582 4.464 -1.954
H 2.309 1.221 2.582
O -1.661 -4.520 0.047
O -0.969 -5.450 -1.893
H -0.691 5.702 -0.686
C 0.973 -0.128 -1.086
H 1.706 1.835 0.207
N 0.416 -3.312 -2.542
H -1.529 -7.318 -2.391
C -1.699 -6.646 -1.561
O 0.357 0.295 0.030
O -0.326 4.051 1.313
N 0.959 -2.140 -2.562

Harmonic vibrations (cm^-1): 16, 26, 43, 50, 65, 91, 95, 129, 142, 161, 174, 199, 208, 219, 236, 272, 274, 292, 311, 324, 372, 394, 428, 447, 497, 511, 556, 589, 609, 671, 688, 701, 773, 814, 826, 841, 869, 913, 918, 944, 974, 987, 1019, 1069, 1075, 1087, 1103, 1122, 1148, 1154, 1180, 1181, 1189, 1204, 1217, 1222, 1224, 1271, 1280, 1292, 1328, 1339, 1366, 1389, 1395, 1408, 1412, 1418, 1428, 1437, 1456, 1483, 1492, 1498, 1500, 1503, 1507, 1510, 1514, 1542, 1822, 1863, 2955, 2977, 3015, 3036, 3065, 3072, 3076, 3109, 3118, 3132, 3155, 3156, 3165, 3200
Zero-point energy: 691.0 kJ/mol
Entropy at 298.15 K (vibrations below 60 cm^-1 counted as 60): 597.0 J/(mol K)
Rotational constants (GHz): 0.801, 0.136, 0.128